**Calculated reaction energies (isolated molecules, 298.15 K, machine-learned potential, ±0.03 eV)**

reaction	type	heat of reaction (eV)	ΔG (eV)
C#CC(O)C(C)(O)O → C#CC(O)C(C)=O + O	reverse of the hydration of the carbonyl group	0.324	-0.212
C#CC(O)C(C)=NO + O → C#CC(O)C(C)=O + NO	reverse of the oxime formation	0.411	0.350
C#CC(C)O + CC=O → C#CC(O)C(C)=O + C	reverse of the exchange of groups with methane	-0.366	-0.284
C=CC(O)C(C)=O → C#CC(O)C(C)=O + [H][H]	reverse of the hydrogenation of the C#C bond to C=C	1.897	1.489
C#CC(O)C(C)=NC + O → C#CC(O)C(C)=O + CN	reverse of the imine formation with methylamine	0.100	0.050
C#CC(O)C(C)O → C#CC(O)C(C)=O + [H][H]	reverse of the hydrogenation of the C=O bond	0.697	0.284
C#CC + CC(=O)CO → C#CC(O)C(C)=O + C	reverse of the exchange of groups with methane	-0.021	0.038
C#CC(O)C(C)(O)C#N → C#CC(O)C(C)=O + C#N	reverse of the addition of hydrogen cyanide to the carbonyl group	0.529	0.013
C#CCC(=O)C(C)=O + [H][H] → C#CCC(O)C(C)=O	reverse of the loss of hydrogen from the alcohol	-0.917	-0.502
C#CCC(O)C(C)=NC + O → C#CCC(O)C(C)=O + CN	reverse of the imine formation with methylamine	0.088	0.052
C#CCC(O)C(C)(O)OC → C#CCC(O)C(C)=O + CO	reverse of the addition of methanol to the carbonyl group	0.427	-0.164
C#CCC(O)C(=O)CCl + Cl → C#CCC(O)C(C)=O + ClCl	reverse of the chlorination of a saturated carbon	1.057	1.029
C#CCC(O)(Cl)C(C)=O + Cl → C#CCC(O)C(C)=O + ClCl	reverse of the chlorination of a saturated carbon	1.433	1.394
C#CCC(O)C(C)O → C#CCC(O)C(C)=O + [H][H]	reverse of the hydrogenation of the C=O bond	0.676	0.276
C#CCC(O)C(C)(O)O → C#CCC(O)C(C)=O + O	reverse of the hydration of the carbonyl group	0.280	-0.249
C#CCC(O)C(C)(O)C#N → C#CCC(O)C(C)=O + C#N	reverse of the addition of hydrogen cyanide to the carbonyl group	0.492	-0.008
C=C(CCl)C(O)C(=O)CC + Cl → C=C(C)C(O)C(=O)CC + ClCl	reverse of the chlorination of a saturated carbon	1.202	1.150
CCC(=O)C(O)C(C)(C)Br → C=C(C)C(O)C(=O)CC + Br	reverse of the addition of hydrogen bromide to the C=C bond	0.726	0.214
C=C(C)C(O)C(=O)CCCl + Cl → C=C(C)C(O)C(=O)CC + ClCl	reverse of the chlorination of a saturated carbon	1.195	1.146
CCC(=O)C(O)C(C)C → C=C(C)C(O)C(=O)CC + [H][H]	reverse of the hydrogenation of the C=C bond	1.256	0.858
CCC(=O)C(O)C(C)CBr → C=C(C)C(O)C(=O)CC + Br	reverse of the addition of hydrogen bromide to the C=C bond	0.599	0.104
C=C(C)C(C)O + CCC=O → C=C(C)C(O)C(=O)CC + C	reverse of the exchange of groups with methane	-0.461	-0.366
C=C(C)C(O)C(O)(CC)OC → C=C(C)C(O)C(=O)CC + CO	reverse of the addition of methanol to the carbonyl group	0.237	-0.374
C=C(C)C(O)C(CC)=NO + O → C=C(C)C(O)C(=O)CC + NO	reverse of the oxime formation	0.392	0.300